Computed geometry (gas phase, Å, at the energy minimum):

34
C11H14N6OS2
N 1.8509 -1.2594 -1.3266
N -2.6660 1.9266 5.0381
C -0.6524 0.1343 0.1837
C -0.2375 -0.3693 1.5500
H 1.3924 -1.8375 -3.2452
C 2.1118 -1.3012 -2.6392
N -3.1869 0.9651 4.4471
H -1.9287 -0.1771 -3.2895
H -1.0782 -0.8917 2.0060
C 2.7329 -0.6090 -0.5735
H -1.9306 1.9524 -0.1712
O -1.3551 2.1021 4.4670
H -2.6570 0.7048 0.8772
H -1.0076 1.1060 -2.4935
S 2.5397 -0.5016 1.1662
H -2.7407 1.3036 -2.7793
C 0.9548 -1.3177 1.4820
H 1.0910 -1.8280 2.4333
H -0.5389 -1.2820 -1.3609
C -1.9886 0.8878 0.0394
N 3.1421 -0.7653 -3.2759
C -1.9666 0.5847 -2.5098
S 0.1806 1.0334 2.6513
H -3.2397 -0.5222 -1.1733
H 4.5782 0.5298 -0.5188
C -1.2870 1.1458 3.5526
C -2.2612 -0.0425 -1.1626
H 0.7867 -2.0547 0.6979
N -1.1922 -0.9459 -0.6641
H 0.1786 0.6839 -0.2724
N -2.3686 0.4175 3.4865
C 3.8637 -0.0013 -1.1304
H 4.8637 0.3392 -2.9961
C 4.0162 -0.1105 -2.4961
SMILES: C[C@@H]1C[C@@H]([C@@H](CSc2ccncn2)Sc2nnno2)N1